Proton affinities of BrCc1ccncc1 (calculated, isolated molecules, 298.15 K, from a machine-learned potential, ±0.5 kcal/mol)

ion formed: atom | proton affinity (kcal/mol)
- BrCc1cc[nH+]cc1: N | 222.3